Distorted molecules, calculated positions (Å) and forces (eV/Å, ±0.009). Atoms in the order of the SMILES, hydrogens last

**C=C[C@H]([SiH3])c1ccccc1**

Energy above the relaxed shape: 1.873 eV

atom  x (Å)   y (Å)   z (Å)   Fx (eV/Å)  Fy (eV/Å)  Fz (eV/Å)
C1    0.453   -2.321  -2.322  -0.021     -0.006     -0.020
C2    0.100   -1.772  -1.160  0.436      -0.714     -0.328
C3    0.818   -0.628  -0.509  1.426      -3.687     -0.707
Si4   1.910   -1.275  0.894   0.294      -0.291     0.089
C5    -0.140  0.178   0.095   2.163      11.018     -3.346
C6    0.085   1.779   -0.339  -1.086     -2.567     1.285
C7    -0.739  2.779   0.165   1.309      -0.941     -0.889
C8    -1.771  2.460   1.040   -0.794     -1.000     0.806
C9    -1.968  1.133   1.409   -0.179     1.705      -0.140
C10   -1.139  0.136   0.907   -2.519     -3.545     2.612
H11   1.296   -1.945  -2.889  -0.005     -0.012     0.008
H12   -0.091  -3.157  -2.735  -0.025     0.019      -0.031
H13   -0.750  -2.178  -0.623  0.016      0.026      0.012
H14   1.496   -0.180  -1.240  -0.369     0.418      0.177
H15   2.928   -2.195  0.352   0.041      -0.006     0.000
H16   1.071   -2.001  1.870   -0.021     0.034      -0.049
H17   2.572   -0.141  1.569   -0.041     0.013      -0.032
H18   0.882   2.035   -1.025  0.071      -0.196     -0.029
H19   -0.577  3.807   -0.129  0.044      0.013      -0.041
H20   -2.413  3.235   1.432   -0.028     -0.012     0.017
H21   -2.765  0.873   2.091   0.070      -0.050     -0.048
H22   -1.297  -0.889  1.215   -0.780     -0.218     0.653

**O=C(O)C/C=C/C=C\C=C\[SiH3]**

Energy above the relaxed shape: 0.414 eV

atom  x (Å)   y (Å)   z (Å)   Fx (eV/Å)  Fy (eV/Å)  Fz (eV/Å)
O1    4.019   -0.618  2.209   -0.093     -0.309     -0.189
C2    3.024   -0.768  2.867   0.371      0.899      0.302
O3    3.013   -0.465  4.193   -1.905     -0.794     -0.513
C4    1.665   -1.206  2.373   1.820      -1.364     -0.857
C5    1.619   -1.300  0.855   -1.762     1.124      2.171
C6    0.605   -0.707  0.197   3.070      -2.113     -2.123
C7    0.589   -0.817  -1.249  0.298      -0.577     -0.941
C8    -0.327  -0.277  -2.073  -1.227     1.332      -0.041
C9    -1.478  0.585   -1.631  0.810      -1.054     -1.947
C10   -2.369  1.120   -2.505  0.383      -0.004     0.682
Si11  -3.781  2.170   -1.909  -0.336     -0.785     -0.953
H12   3.865   -0.165  4.440   1.483      0.434      0.195
H13   0.949   -0.550  2.768   -1.112     0.847      0.495
H14   1.532   -2.192  2.838   -0.258     0.089      -0.097
H15   2.364   -1.865  0.387   0.905      -0.588     -0.746
H16   -0.114  -0.173  0.666   -2.030     1.529      1.511
H17   1.385   -1.424  -1.748  -0.621     0.582      0.745
H18   -0.243  -0.369  -3.160  0.081      -0.195     0.401
H19   -1.588  0.717   -0.592  -0.236     0.277      1.076
H20   -2.203  0.952   -3.562  0.002      -0.079     -0.075
H21   -3.690  2.209   -0.474  -0.041     0.123      0.738
H22   -3.694  3.501   -2.498  -0.033     0.361      -0.045
H23   -5.093  1.558   -2.338  0.432      0.266      0.210

**O=C/C=C/C=C\C=C\OC(F)(F)F**

Energy above the relaxed shape: 6.015 eV

atom  x (Å)   y (Å)   z (Å)   Fx (eV/Å)  Fy (eV/Å)  Fz (eV/Å)
O1    -5.361  -0.422  -1.947  5.413      3.171      2.009
C2    -4.211  0.070   -1.516  -3.363     -6.484     -1.639
C3    -2.981  -0.944  -1.365  -16.962    -3.644     -7.100
C4    -1.981  -0.554  -0.943  16.597     2.271      6.333
C5    -0.727  -1.440  -0.783  -5.800     -2.198     -2.658
C6    0.428   -1.178  -0.361  6.485      3.249      4.586
C7    0.916   0.201   0.401   -18.956    -2.881     -9.493
C8    1.980   0.269   0.835   16.523     3.072      7.130
O9    2.388   1.639   1.396   0.139      -3.156     -1.957
C10   3.722   1.722   1.839   -4.143     -2.672     -5.916
F11   3.701   2.860   2.297   2.596      4.846      1.774
F12   3.862   0.830   2.692   2.106      -2.944     3.400
F13   4.630   1.448   0.784   -1.160     1.216      1.989
H14   -4.012  1.035   -1.120  -0.360     1.321      0.071
H15   -3.192  -1.934  -1.750  -0.004     0.061      0.024
H16   -1.860  0.379   -0.535  0.214      2.434      0.654
H17   -0.842  -2.522  -1.113  -0.276     1.499      0.165
H18   1.221   -1.934  -0.232  -0.618     0.175      -0.488
H19   0.001   0.932   0.212   2.759      -0.884     1.091
H20   2.778   -0.551  0.874   -1.190     1.550      0.024

**O=C/C=C/C=N/c1ccco1**

Energy above the relaxed shape: 1.462 eV

atom  x (Å)   y (Å)   z (Å)   Fx (eV/Å)  Fy (eV/Å)  Fz (eV/Å)
O1    -2.927  -3.796  2.519   3.403      1.199      -1.863
C2    -1.798  -3.325  2.070   -2.554     -4.542     5.144
C3    -1.732  -2.129  1.435   6.145      2.374      -1.984
C4    -0.459  -1.560  1.073   -3.398     -2.250     0.596
C5    -0.319  -0.429  0.242   0.746      -0.220     0.981
N6    0.880   -0.019  -0.035  -0.253     -1.476     0.697
C7    1.040   1.051   -0.755  -1.145     2.349      -0.566
C8    2.149   1.729   -1.128  3.614      -1.593     0.774
C9    1.826   2.832   -1.856  -1.433     3.380      -1.717
C10   0.422   2.864   -1.816  2.933      0.287      -0.540
O11   -0.069  1.855   -1.155  0.058      -2.229     0.790
H12   -0.849  -3.837  2.486   -1.123     0.659      -1.070
H13   -2.582  -1.739  1.087   -3.220     1.742      -1.055
H14   0.400   -2.148  1.325   0.530      0.116      0.224
H15   -1.184  0.116   -0.033  -0.834     0.479      -0.442
H16   3.190   1.427   -0.877  -1.163     0.028      -0.257
H17   2.478   3.629   -2.368  -1.134     -1.662     1.052
H18   -0.273  3.439   -2.314  -1.170     1.357      -0.765